**Conformers, computed (isolated molecules, atoms numbered as in the SMILES, hydrogens last, ±0.1 kcal/mol)**

**COC(=O)[C@H]1CCC[C@@H](C#N)O1**

conformer	shape	energy above the lowest (kcal/mol)
1	C1-O2-C3-O4 -6°; O2-C3-C5-C6 -168°; C3 on C5 axial; C10 on C9 axial	0.00
2	C1-O2-C3-O4 1°; O2-C3-C5-C6 -96°; C3 on C5 equatorial; C10 on C9 equatorial	1.02
3	C1-O2-C3-O4 1°; O2-C3-C5-C6 74°; C3 on C5 equatorial; C10 on C9 equatorial	1.32
4	C1-O2-C3-O4 5°; O2-C3-C5-C6 1°; C3 on C5 axial; C10 on C9 axial	2.26
5	C1-O2-C3-O4 -6°; O2-C3-C5-C6 172°	4.38

**COC(=O)[C@H]1CCC[C@H](C(C)=O)O1**

conformer	shape	energy above the lowest (kcal/mol)
1	C1-O2-C3-O4 0°; O2-C3-C5-C6 56°; C8-C9-C10-C11 -153°; C3 on C5 axial; C10 on C9 equatorial	0.00
2	C1-O2-C3-O4 0°; O2-C3-C5-C6 -151°; C8-C9-C10-C11 -148°; C3 on C5 axial; C10 on C9 equatorial	0.50
3	C1-O2-C3-O4 -1°; O2-C3-C5-C6 63°; C8-C9-C10-C11 84°; C3 on C5 axial; C10 on C9 equatorial	3.13
4	C1-O2-C3-O4 1°; O2-C3-C5-C6 69°; C8-C9-C10-C11 -158°	3.46

**COC(=O)[C@H]1CCC[C@@H](C)O1**

conformer	shape	energy above the lowest (kcal/mol)
1	C1-O2-C3-O4 1°; O2-C3-C5-C6 -95°; C3 on C5 equatorial; C10 on C9 equatorial	0.00
2	C1-O2-C3-O4 0°; O2-C3-C5-C6 69°; C3 on C5 equatorial; C10 on C9 equatorial	0.09
3	C1-O2-C3-O4 0°; O2-C3-C5-C6 69°	4.72
4	C1-O2-C3-O4 0°; O2-C3-C5-C6 -140°	5.31
5	C1-O2-C3-O4 1°; O2-C3-C5-C6 -94°	5.39